# Geometry and vibrations (computed, isolated molecules, Å, at the energy minimum)

## COC/C=C(\O)Cc1ccc(F)cc1, C11H13FO2

Vibrational wavenumbers, cm⁻¹: 30, 33, 54, 87, 95, 160, 163, 225, 254, 309, 325, 344, 385, 421, 424, 470, 508, 552, 570, 646, 695, 727, 747, 774, 790, 831, 843, 861, 876, 924, 950, 957, 976, 1019, 1036, 1077, 1110, 1131, 1173, 1177, 1190, 1200, 1223, 1233, 1264, 1316, 1319, 1320, 1339, 1382, 1393, 1443, 1448, 1480, 1483, 1496, 1505, 1518, 1555, 1645, 1661, 1730, 3015, 3022, 3038, 3075, 3077, 3080, 3148, 3181, 3182, 3210, 3215, 3216, 3614
Zero-point energy: 579.9 kJ/mol
Entropy at 298.15 K (vibrations below 60 cm^-1 counted as 60): 485.5 J/(mol K)
Rotational constants (GHz): 1.499, 0.299, 0.283

27
COC/C=C(\O)Cc1ccc(F)cc1
H -0.245 1.800 -2.481
H -0.955 -0.550 -0.161
C 1.808 -0.569 -1.222
O -0.249 1.936 1.947
H -0.795 -0.628 4.591
H -0.065 0.321 -4.478
H -2.519 -1.248 1.561
C -0.959 -0.888 3.550
H 2.338 -0.825 -0.314
H -0.891 1.572 2.579
C 1.035 0.590 -1.259
O -1.873 0.058 3.024
H -3.058 0.429 1.450
C 0.449 0.085 -3.558
C 1.227 -1.055 -3.480
C 0.360 0.903 -2.437
C -0.211 1.094 0.880
C 0.910 1.464 -0.046
F 1.323 -1.851 -4.559
H -0.010 -0.864 3.010
H 2.513 -2.299 -2.314
H -1.379 -1.895 3.489
C 1.912 -1.402 -2.330
H 1.837 1.447 0.532
H 0.758 2.505 -0.342
C -2.197 -0.208 1.658
C -1.067 0.078 0.710

## COC/C=C(\O)Cc1ccc(OC)cc1, C12H16O3

Vibrational wavenumbers, cm⁻¹: 26, 34, 47, 86, 91, 100, 160, 164, 214, 243, 251, 264, 321, 337, 351, 386, 423, 465, 477, 530, 554, 579, 647, 699, 728, 747, 773, 780, 824, 837, 856, 872, 925, 946, 952, 976, 1019, 1032, 1077, 1084, 1125, 1132, 1172, 1183, 1190, 1194, 1201, 1214, 1223, 1235, 1287, 1315, 1320, 1336, 1353, 1382, 1392, 1443, 1453, 1480, 1480, 1481, 1496, 1505, 1506, 1518, 1518, 1558, 1630, 1668, 1731, 3014, 3020, 3020, 3035, 3075, 3075, 3080, 3087, 3147, 3157, 3174, 3177, 3206, 3207, 3220, 3622
Zero-point energy: 687.3 kJ/mol
Entropy at 298.15 K (vibrations below 60 cm^-1 counted as 60): 517.1 J/(mol K)
Rotational constants (GHz): 1.330, 0.246, 0.233

31
COC/C=C(\O)Cc1ccc(OC)cc1
H 0.039 -0.282 1.255
H -0.710 1.411 -1.615
H 0.878 -2.500 -0.975
H 5.057 2.132 -2.699
C -1.730 -1.146 0.582
H -2.952 0.994 2.072
O -2.955 -1.685 0.825
H -0.972 -1.788 3.406
H 3.434 2.319 -3.398
C -1.451 -1.104 -0.893
C -3.059 0.684 3.114
H -0.660 -0.059 3.571
H -3.139 -1.568 1.771
C 0.129 0.728 -1.590
C -1.230 -0.805 3.009
H -2.488 1.365 3.749
C 2.487 0.341 -1.866
C -0.910 -0.706 1.545
H -2.221 -0.485 -1.359
C 1.019 -1.459 -1.234
C 1.403 1.211 -1.896
C 3.994 2.047 -2.501
C -0.085 -0.602 -1.256
H 3.144 -1.662 -1.519
C 2.289 -1.001 -1.533
H -4.106 0.717 3.399
O 3.770 0.697 -2.148
O -2.620 -0.649 3.303
H -1.601 -2.115 -1.277
H 1.527 2.251 -2.155
H 3.720 2.719 -1.686

## COC/C=C(/O)Cc1ccc([N+](=O)[O-])cc1, C11H13NO4

Vibrational wavenumbers, cm⁻¹: 24, 30, 47, 56, 63, 100, 117, 142, 190, 232, 275, 294, 346, 358, 369, 406, 419, 434, 444, 488, 529, 564, 619, 640, 676, 715, 758, 818, 826, 846, 860, 874, 893, 947, 979, 986, 1013, 1015, 1038, 1119, 1123, 1133, 1156, 1173, 1187, 1203, 1224, 1226, 1232, 1264, 1306, 1321, 1342, 1352, 1387, 1405, 1444, 1455, 1479, 1480, 1499, 1514, 1532, 1536, 1583, 1650, 1656, 1730, 2990, 2996, 3026, 3050, 3064, 3124, 3142, 3152, 3179, 3190, 3233, 3234, 3821
Zero-point energy: 606.1 kJ/mol
Entropy at 298.15 K (vibrations below 60 cm^-1 counted as 60): 529.7 J/(mol K)
Rotational constants (GHz): 0.922, 0.259, 0.217

29
COC/C=C(/O)Cc1ccc([N+](=O)[O-])cc1
H -1.913 -0.224 -0.358
C 1.387 1.798 -2.538
N 3.650 0.890 -2.821
O 4.467 0.042 -2.492
H 2.867 -0.803 -0.936
H -1.333 0.667 3.228
C -0.134 0.807 -0.940
C 2.338 0.863 -2.165
O -0.673 -1.924 1.909
C 0.849 -0.119 -0.583
C -1.360 1.120 1.193
O -1.022 2.433 1.333
H -2.153 1.483 -0.733
C 0.146 1.762 -1.914
H 0.634 -0.851 0.186
H -0.888 2.625 2.265
H -2.364 -1.501 3.006
H -1.645 -3.528 1.024
C -0.967 -3.302 1.854
H -1.428 -3.645 2.785
C -1.511 0.286 2.228
C -1.855 -1.158 2.099
H 1.624 2.528 -3.296
C 2.093 -0.098 -1.195
H -0.029 -3.829 1.703
C -1.481 0.769 -0.256
H -0.609 2.487 -2.186
H -2.538 -1.336 1.261
O 3.849 1.758 -3.659

## COC/C=C(\O)Cc1ccc([N+](=O)[O-])cc1, C11H13NO4

Vibrational wavenumbers, cm⁻¹: 10, 26, 45, 54, 78, 104, 138, 172, 194, 246, 259, 290, 321, 361, 382, 411, 417, 467, 501, 529, 598, 641, 676, 696, 730, 734, 773, 781, 826, 848, 856, 872, 894, 925, 944, 984, 995, 1012, 1036, 1070, 1119, 1130, 1134, 1177, 1185, 1192, 1198, 1223, 1229, 1319, 1331, 1335, 1346, 1378, 1385, 1388, 1441, 1449, 1479, 1481, 1497, 1504, 1518, 1534, 1584, 1649, 1656, 1731, 3016, 3022, 3058, 3077, 3083, 3119, 3151, 3182, 3198, 3200, 3234, 3234, 3600
Zero-point energy: 608.1 kJ/mol
Entropy at 298.15 K (vibrations below 60 cm^-1 counted as 60): 521.1 J/(mol K)
Rotational constants (GHz): 1.072, 0.238, 0.225

29
COC/C=C(\O)Cc1ccc([N+](=O)[O-])cc1
C 1.309 -2.602 -1.000
O 1.752 -5.030 0.113
H -1.588 0.711 -2.067
C -0.138 1.682 -0.862
C 0.419 2.069 2.443
H 2.259 -3.084 -1.172
N 0.656 -4.546 0.354
H -1.393 3.637 1.557
C -0.526 0.621 -1.845
C -1.010 2.425 -0.168
O 0.609 3.131 1.522
C -0.222 -0.753 -1.302
H 0.120 1.150 1.933
H -0.344 2.336 3.177
H -2.120 -0.949 -0.320
H -2.065 2.274 -0.344
C -0.885 -2.659 0.036
C 0.352 -3.230 -0.220
O 1.210 1.768 -0.723
H -0.379 4.419 0.343
H 1.748 -0.845 -2.141
H 1.385 2.346 0.039
H 0.032 0.784 -2.768
H -1.601 -3.186 0.646
C -1.162 -1.415 -0.512
H 1.367 1.914 2.947
C 1.012 -1.357 -1.539
O -0.204 -5.078 1.040
C -0.593 3.467 0.830

## COC/C=C(/O)Cc1ccco1, C9H12O3

Vibrational wavenumbers, cm⁻¹: 28, 55, 66, 99, 115, 149, 202, 255, 294, 324, 354, 405, 437, 455, 537, 609, 646, 667, 740, 776, 818, 832, 847, 881, 898, 916, 933, 959, 990, 1028, 1094, 1101, 1139, 1159, 1182, 1184, 1221, 1240, 1255, 1285, 1302, 1328, 1335, 1392, 1419, 1420, 1460, 1475, 1495, 1510, 1519, 1553, 1651, 1746, 2997, 3016, 3039, 3063, 3084, 3134, 3152, 3185, 3260, 3271, 3295, 3798
Zero-point energy: 520.8 kJ/mol
Entropy at 298.15 K (vibrations below 60 cm^-1 counted as 60): 456.7 J/(mol K)
Rotational constants (GHz): 1.452, 0.669, 0.518

24
COC/C=C(/O)Cc1ccco1
O -1.262 0.092 -2.317
H 0.009 -1.635 -2.166
O 1.112 0.546 1.938
H 2.877 0.294 1.034
H -3.232 0.071 -2.967
C -1.456 1.446 -0.553
C 2.112 -0.349 1.468
O 0.633 -2.014 -1.539
H -1.198 2.019 0.320
H 1.335 0.498 -2.137
H 1.687 -2.418 0.721
C -0.595 0.703 -1.288
H 0.519 -0.653 3.521
H 2.563 -0.868 2.320
C -2.746 1.296 -1.164
H -3.673 1.746 -0.857
H -0.587 0.646 3.022
C 0.099 -0.116 2.663
C 1.617 -1.366 0.478
H -0.446 -0.824 2.035
C 1.059 -1.034 -0.689
C 0.850 0.377 -1.165
C -2.572 0.469 -2.219
H 1.295 1.074 -0.461

## COCC/C(O)=C/C=O, C6H10O3

Vibrational wavenumbers, cm⁻¹: 43, 54, 96, 157, 206, 235, 282, 293, 324, 375, 480, 525, 674, 756, 785, 863, 937, 950, 1000, 1030, 1041, 1072, 1098, 1173, 1187, 1206, 1215, 1256, 1286, 1377, 1398, 1409, 1424, 1465, 1471, 1482, 1501, 1512, 1530, 1655, 1698, 2992, 2999, 3005, 3038, 3054, 3059, 3126, 3145, 3184, 3234
Zero-point energy: 414.9 kJ/mol
Entropy at 298.15 K (vibrations below 60 cm^-1 counted as 60): 408.1 J/(mol K)
Rotational constants (GHz): 3.181, 0.819, 0.781

19
COCC/C(O)=C/C=O
O 2.912 0.012 -2.092
C -1.408 -0.519 0.488
H 3.959 0.865 -0.602
H -2.159 -0.898 1.190
O 0.704 -1.090 -1.419
H -0.137 -2.202 0.803
C 2.122 -0.031 0.129
H -3.321 1.220 0.925
H -2.352 2.587 0.331
H 2.308 0.273 1.146
C -0.052 -1.113 0.816
C 0.984 -0.713 -0.180
O -1.304 0.882 0.592
C 3.061 0.308 -0.900
H 1.456 -0.768 -1.983
H -2.808 1.275 -0.777
H -1.709 -0.804 -0.525
H 0.256 -0.801 1.812
C -2.514 1.517 0.248